Electron affinities of radicals, computed (gas phase, 298.15 K, from a machine-learned potential, ±0.5 kcal/mol)

radical: anion; electron affinity (kcal/mol)
[O]N(CCO)C1CCCCC1: [O-]N(CCO)C1CCCCC1; 26.2
[O]CCN1CCCC1: [O-]CCN1CCCC1; 42.4
[O]CCN(Cc1ccccc1)c1oncc1F: [O-]CCN(Cc1ccccc1)c1oncc1F; 61.2